Geometry and vibrations, computed (gas phase, Å, at the energy minimum):

CCCO[C@H]1C[C@@](OC(F)(F)F)(C(C)=O)C[C@H](OC)[C@@H]1O, C13H21F3O5:

42
C13H21F3O5
C 1.5887 1.8716 -4.5275
C 1.4709 1.7083 -3.0187
C 0.2852 0.8377 -2.6481
O 0.1478 0.6908 -1.2415
C 0.9481 -0.3404 -0.6870
C 1.3310 0.0600 0.7240
C 0.1321 0.1259 1.6654
O 0.7748 0.3932 2.9498
C 0.0681 0.3257 4.0852
F -1.1185 0.9369 4.0037
F 0.7733 0.9169 5.0380
F -0.1710 -0.9284 4.4808
C -0.7988 1.3218 1.3521
C -0.1820 2.6930 1.3524
O -1.9687 1.1388 1.1159
C -0.6184 -1.1968 1.6569
C -1.0149 -1.6080 0.2387
O -1.5466 -2.9243 0.2227
C -2.8542 -3.0135 0.7525
C 0.1787 -1.6551 -0.7003
O 1.0882 -2.6701 -0.3169
H 2.4340 2.5043 -4.7895
H 1.7308 0.9069 -5.0147
H 0.6895 2.3259 -4.9441
H 1.3493 2.6796 -2.5369
H 2.3868 1.2668 -2.6207
H -0.6404 1.2962 -2.9962
H 0.3689 -0.1440 -3.1262
H 1.8628 -0.4758 -1.2713
H 1.8515 1.0166 0.7089
H 2.0088 -0.6919 1.1272
H -0.9594 3.4295 1.5303
H 0.6087 2.7834 2.0934
H 0.2489 2.8624 0.3654
H 0.0357 -1.9648 2.0693
H -1.5099 -1.1210 2.2757
H -1.7500 -0.9047 -0.1586
H -3.1959 -4.0302 0.5822
H -2.8730 -2.8087 1.8243
H -3.5248 -2.3147 0.2466
H -0.1953 -1.8430 -1.7121
H 0.5592 -3.4569 -0.1510

Harmonic vibrations (cm^-1): 27, 32, 44, 48, 68, 81, 90, 96, 111, 118, 123, 138, 169, 175, 195, 215, 229, 237, 256, 273, 295, 310, 320, 368, 373, 403, 437, 443, 450, 484, 502, 515, 525, 536, 587, 632, 656, 678, 702, 717, 758, 762, 839, 885, 898, 905, 915, 921, 966, 992, 1010, 1015, 1039, 1053, 1063, 1087, 1093, 1129, 1136, 1142, 1153, 1158, 1184, 1191, 1196, 1204, 1219, 1232, 1238, 1259, 1290, 1300, 1304, 1320, 1333, 1338, 1346, 1349, 1368, 1384, 1389, 1396, 1402, 1418, 1419, 1424, 1454, 1473, 1482, 1485, 1486, 1494, 1498, 1504, 1508, 1510, 1520, 1520, 1782, 3009, 3016, 3019, 3036, 3038, 3042, 3055, 3063, 3072, 3074, 3074, 3081, 3094, 3113, 3125, 3126, 3135, 3135, 3143, 3166, 3799
Zero-point energy: 904.4 kJ/mol
Entropy at 298.15 K (vibrations below 60 cm^-1 counted as 60): 656.7 J/(mol K)
Rotational constants (GHz): 0.416, 0.213, 0.172

COCC[C@H](Cl)CCl, C5H10Cl2O:

18
C5H10Cl2O
C 2.1495 0.3923 -1.9526
O 1.0280 0.5626 -1.1171
C 0.2696 -0.6228 -1.0211
C -0.9006 -0.3597 -0.1010
C -0.4804 0.0646 1.2919
Cl 0.4131 -1.2731 2.1010
C -1.6441 0.3939 2.2042
Cl -2.4938 1.8573 1.6342
H 2.8158 -0.3835 -1.5641
H 2.6801 1.3392 -1.9827
H 1.8453 0.1175 -2.9671
H 0.8920 -1.4367 -0.6332
H -0.0950 -0.9184 -2.0117
H -1.5077 0.4432 -0.5216
H -1.5210 -1.2557 -0.0348
H 0.2141 0.8985 1.2425
H -1.2990 0.5988 3.2114
H -2.3659 -0.4181 2.2218

Harmonic vibrations (cm^-1): 39, 81, 102, 116, 188, 207, 250, 298, 312, 376, 397, 569, 692, 765, 845, 862, 950, 1044, 1075, 1092, 1136, 1172, 1186, 1188, 1219, 1252, 1268, 1302, 1331, 1348, 1412, 1429, 1471, 1483, 1492, 1501, 1513, 1531, 2991, 2999, 3030, 3051, 3054, 3097, 3103, 3130, 3143, 3170
Zero-point energy: 390.3 kJ/mol
Entropy at 298.15 K (vibrations below 60 cm^-1 counted as 60): 416.1 J/(mol K)
Rotational constants (GHz): 1.648, 0.792, 0.589

NC(=O)[C@H]1OCC[C@H]2CCCC[C@H]21, C10H17NO2:

30
C10H17NO2
N 0.5794 -3.5544 -0.2823
C 0.9454 -2.4679 -0.9917
O 2.0146 -2.3523 -1.5631
C -0.0799 -1.3470 -1.0435
O -1.2252 -1.7130 -0.2905
C -2.2643 -0.7548 -0.4407
C -1.8319 0.6088 0.0637
C -0.5582 1.0630 -0.6500
C -0.0316 2.3988 -0.1264
C 0.5707 2.2858 1.2712
C 1.6562 1.2163 1.3062
C 1.1182 -0.1325 0.8393
C 0.5206 -0.0264 -0.5636
H 1.2148 -4.3273 -0.2224
H -0.3217 -3.5813 0.1563
H -0.3653 -1.2396 -2.0989
H -2.5432 -0.6950 -1.5004
H -3.1141 -1.1416 0.1176
H -1.6754 0.5525 1.1415
H -2.6331 1.3308 -0.1114
H -0.8129 1.1878 -1.7091
H -0.8351 3.1392 -0.1389
H 0.7423 2.7588 -0.8104
H -0.2076 2.0362 1.9972
H 0.9794 3.2510 1.5737
H 2.4777 1.5183 0.6494
H 2.0709 1.1273 2.3113
H 1.9203 -0.8723 0.8324
H 0.3606 -0.4902 1.5409
H 1.3283 0.2210 -1.2576

Harmonic vibrations (cm^-1): 51, 97, 138, 164, 175, 238, 275, 296, 302, 340, 354, 374, 453, 473, 490, 538, 543, 615, 621, 671, 762, 790, 818, 852, 864, 896, 915, 928, 953, 987, 1007, 1031, 1057, 1065, 1076, 1104, 1112, 1121, 1149, 1161, 1188, 1229, 1233, 1272, 1279, 1291, 1312, 1328, 1335, 1352, 1357, 1366, 1377, 1388, 1391, 1409, 1413, 1415, 1423, 1482, 1488, 1496, 1500, 1509, 1512, 1607, 1764, 2984, 2986, 2997, 3020, 3021, 3029, 3034, 3041, 3048, 3063, 3075, 3079, 3084, 3094, 3110, 3606, 3751
Zero-point energy: 703.4 kJ/mol
Entropy at 298.15 K (vibrations below 60 cm^-1 counted as 60): 440.2 J/(mol K)
Rotational constants (GHz): 1.265, 0.652, 0.509

NC(=O)[C@H]1OCC[C@@H]2CCCC[C@@H]21, C10H17NO2:

30
C10H17NO2
N -1.5729 -2.8281 -1.8427
C -0.4025 -2.2277 -1.5251
O 0.6375 -2.8347 -1.3528
C -0.4817 -0.6955 -1.4647
O -1.7998 -0.2493 -1.1734
C -2.1786 -0.4689 0.1852
C -1.2334 0.2136 1.1519
C 0.1906 -0.2867 0.9217
C 1.2113 0.3772 1.8448
C 1.4537 1.8431 1.4975
C 1.8699 1.9883 0.0382
C 0.8291 1.3730 -0.8909
C 0.5800 -0.0961 -0.5504
H -1.5844 -3.8204 -1.9842
H -2.3922 -2.2724 -2.0015
H -0.2971 -0.3569 -2.4880
H -2.2039 -1.5454 0.3912
H -3.1914 -0.0802 0.2659
H -1.2987 1.2936 1.0145
H -1.5477 -0.0054 2.1751
H 0.1954 -1.3630 1.1259
H 0.8824 0.2798 2.8822
H 2.1586 -0.1628 1.7600
H 0.5466 2.4268 1.6756
H 2.2217 2.2547 2.1539
H 2.0252 3.0386 -0.2123
H 2.8273 1.4798 -0.1114
H -0.1051 1.9361 -0.8222
H 1.1605 1.4456 -1.9294
H 1.4997 -0.6564 -0.7344

Harmonic vibrations (cm^-1): 55, 94, 117, 175, 207, 231, 268, 294, 323, 327, 360, 372, 460, 480, 494, 534, 549, 611, 621, 670, 757, 780, 817, 852, 876, 890, 903, 914, 961, 986, 1005, 1024, 1050, 1067, 1082, 1090, 1102, 1117, 1156, 1164, 1190, 1220, 1236, 1274, 1288, 1294, 1299, 1327, 1341, 1351, 1355, 1370, 1382, 1385, 1392, 1396, 1409, 1417, 1423, 1483, 1488, 1496, 1501, 1513, 1515, 1602, 1764, 3000, 3010, 3018, 3023, 3027, 3029, 3040, 3042, 3054, 3064, 3071, 3076, 3081, 3093, 3108, 3605, 3749
Zero-point energy: 703.6 kJ/mol
Entropy at 298.15 K (vibrations below 60 cm^-1 counted as 60): 439.7 J/(mol K)
Rotational constants (GHz): 1.433, 0.589, 0.539

O=[N+]([O-])CBCCl, C2H5BClNO2:

12
C2H5BClNO2
O -1.4453 -0.5897 -1.9522
N -0.9500 0.3064 -1.2894
O -1.5720 1.2341 -0.7863
C 0.5114 0.2600 -1.0362
B 0.8892 -0.0436 0.4666
C -0.1558 -0.1127 1.6110
Cl -0.1549 -1.8985 1.1885
H 0.9332 -0.4573 -1.7331
H 0.8896 1.2560 -1.2723
H 2.0421 -0.1815 0.7134
H 0.1737 -0.0294 2.6380
H -1.1611 0.2563 1.4519

Harmonic vibrations (cm^-1): 37, 65, 136, 186, 239, 401, 472, 619, 635, 718, 748, 815, 881, 915, 984, 1024, 1069, 1156, 1208, 1262, 1300, 1416, 1439, 1483, 1603, 2664, 3072, 3133, 3157, 3219
Zero-point energy: 215.7 kJ/mol
Entropy at 298.15 K (vibrations below 60 cm^-1 counted as 60): 368.9 J/(mol K)
Rotational constants (GHz): 3.702, 1.460, 1.347

CCCOC(=O)c1cccc(OC)c1, C11H14O3:

28
C11H14O3
C -0.2808 4.1364 1.2126
C 0.6188 3.3520 2.1566
C 0.1916 1.9119 2.3094
O 0.3169 1.2892 1.0189
C -0.0384 -0.0021 0.9747
O -0.4373 -0.6148 1.9359
C 0.1141 -0.5872 -0.3847
C 0.5619 0.1625 -1.4646
C 0.6764 -0.4508 -2.7105
C 0.3501 -1.7859 -2.8721
C -0.1008 -2.5337 -1.7803
O -0.3994 -3.8326 -2.0372
C -0.8505 -4.6091 -0.9425
C -0.2198 -1.9360 -0.5330
H -0.2691 3.7004 0.2155
H -1.3116 4.1325 1.5677
H 0.0431 5.1724 1.1337
H 1.6513 3.3786 1.8053
H 0.6087 3.8050 3.1495
H 0.8144 1.3707 3.0198
H -0.8451 1.8309 2.6368
H 0.8125 1.2032 -1.3331
H 1.0232 0.1187 -3.5609
H 0.4342 -2.2738 -3.8323
H -1.7749 -4.2048 -0.5280
H -0.0940 -4.6590 -0.1582
H -1.0322 -5.6029 -1.3366
H -0.5633 -2.4718 0.3374

Harmonic vibrations (cm^-1): 21, 56, 67, 92, 99, 136, 169, 198, 222, 239, 284, 296, 309, 352, 443, 447, 458, 506, 555, 580, 675, 694, 769, 773, 806, 822, 902, 904, 922, 925, 928, 987, 996, 1013, 1081, 1090, 1103, 1138, 1146, 1178, 1182, 1183, 1215, 1276, 1281, 1312, 1313, 1322, 1363, 1385, 1418, 1427, 1467, 1488, 1493, 1504, 1507, 1516, 1517, 1519, 1528, 1641, 1653, 1771, 3027, 3042, 3046, 3058, 3087, 3097, 3112, 3119, 3129, 3162, 3192, 3210, 3227, 3233
Zero-point energy: 612.5 kJ/mol
Entropy at 298.15 K (vibrations below 60 cm^-1 counted as 60): 494.1 J/(mol K)
Rotational constants (GHz): 1.588, 0.318, 0.271